Vibrations, calculated (gas phase, harmonic)

CC(=O)/C=C\C=N\c1ccccc1, C11H11NO:

Vibrational wavenumbers, cm⁻¹: 25, 34, 58, 99, 135, 168, 177, 264, 273, 323, 384, 417, 439, 503, 535, 604, 612, 625, 704, 708, 767, 791, 848, 850, 855, 929, 984, 986, 1003, 1009, 1018, 1022, 1045, 1046, 1100, 1135, 1171, 1189, 1208, 1236, 1252, 1315, 1348, 1351, 1393, 1446, 1474, 1484, 1486, 1524, 1625, 1628, 1641, 1665, 1748, 3042, 3110, 3139, 3164, 3169, 3181, 3184, 3187, 3196, 3204, 3211
Zero-point energy: 5.235 eV
Entropy at 298.15 K (vibrations below 60 cm^-1 counted as 60): 461.3 J/(mol K)
Rotational constants (GHz): 2.361, 0.317, 0.286

COc1ccnc(NO)n1, C5H7N3O2:

Vibrational wavenumbers, cm⁻¹: 110, 126, 180, 189, 221, 257, 296, 413, 449, 460, 488, 555, 619, 703, 728, 799, 826, 839, 979, 1001, 1004, 1063, 1111, 1117, 1185, 1222, 1276, 1330, 1355, 1397, 1460, 1480, 1496, 1509, 1525, 1575, 1630, 1645, 3063, 3145, 3178, 3193, 3243, 3585, 3603
Zero-point energy: 3.573 eV
Entropy at 298.15 K (vibrations below 60 cm^-1 counted as 60): 385.9 J/(mol K)
Rotational constants (GHz): 2.689, 0.954, 0.709

COc1nc(S(C)(=O)=O)nn1[P@](C)CC(C)(C)O, C9H18N3O4PS:

Vibrational wavenumbers, cm⁻¹: 19, 22, 37, 38, 88, 96, 117, 131, 137, 156, 168, 195, 198, 204, 226, 239, 260, 269, 278, 284, 307, 312, 337, 344, 350, 366, 414, 459, 460, 477, 490, 514, 558, 589, 713, 722, 725, 759, 764, 793, 797, 839, 902, 917, 935, 946, 970, 978, 1007, 1013, 1016, 1038, 1105, 1136, 1142, 1184, 1188, 1190, 1203, 1233, 1280, 1303, 1326, 1346, 1355, 1378, 1387, 1406, 1418, 1423, 1451, 1454, 1459, 1462, 1465, 1476, 1487, 1495, 1496, 1508, 1509, 1517, 1533, 1605, 3027, 3032, 3034, 3040, 3067, 3068, 3096, 3101, 3110, 3121, 3125, 3132, 3142, 3153, 3172, 3188, 3191, 3819
Zero-point energy: 7.781 eV
Entropy at 298.15 K (vibrations below 60 cm^-1 counted as 60): 623.6 J/(mol K)
Rotational constants (GHz): 0.475, 0.230, 0.205

C=C[C@H](CC)S/C=C\Br, C7H11BrS:

Vibrational wavenumbers, cm⁻¹: 25, 61, 75, 92, 96, 140, 219, 249, 300, 317, 361, 405, 460, 527, 649, 654, 664, 781, 798, 831, 892, 901, 938, 960, 1019, 1035, 1086, 1130, 1168, 1183, 1238, 1283, 1303, 1317, 1345, 1374, 1419, 1461, 1497, 1506, 1513, 1610, 1685, 3036, 3041, 3054, 3082, 3117, 3126, 3141, 3153, 3170, 3237, 3240
Zero-point energy: 4.399 eV
Entropy at 298.15 K (vibrations below 60 cm^-1 counted as 60): 455.8 J/(mol K)
Rotational constants (GHz): 2.409, 0.354, 0.317

CC(=O)Oc1ccccc1CO, C9H10O3:

Vibrational wavenumbers, cm⁻¹: 51, 79, 87, 105, 123, 165, 244, 295, 331, 362, 438, 490, 514, 528, 554, 607, 614, 671, 752, 761, 799, 854, 888, 940, 968, 976, 1000, 1033, 1061, 1065, 1073, 1127, 1172, 1201, 1218, 1246, 1271, 1313, 1335, 1378, 1412, 1443, 1479, 1486, 1491, 1522, 1530, 1632, 1661, 1803, 3029, 3067, 3104, 3142, 3183, 3186, 3194, 3206, 3215, 3782
Zero-point energy: 4.789 eV
Entropy at 298.15 K (vibrations below 60 cm^-1 counted as 60): 439.3 J/(mol K)
Rotational constants (GHz): 1.473, 0.795, 0.577